Conformers of O=[N+]([O-])CP(=O)(O)O, computed (gas phase, atoms numbered as in the SMILES, hydrogens last, from a machine-learned potential, ±0.004 eV)

conformer  shape                                                                                                       relative energy (eV)
1          O1-N2-C4-P5 130°; N2-C4-P5-O6 -174°; C4-P5-O7-H11 -40°; C4-P5-O8-H12 -115°; hydrogen bond O7-H···O3 1.98 Å  0.000
2          O1-N2-C4-P5 -138°; N2-C4-P5-O6 63°; C4-P5-O7-H11 56°; C4-P5-O8-H12 -122°; hydrogen bond O7-H···O3 2.11 Å    0.021
3          O1-N2-C4-P5 91°; N2-C4-P5-O6 -162°; C4-P5-O7-H11 -97°; C4-P5-O8-H12 179°                                    0.114